## Computed isomers of C13H15NO3 (isolated molecules, 298.15 K, from a machine-learned potential, ±0.3 kcal/mol)

| isomer | ΔH relative to the lowest isomer listed (kcal/mol) |
| --- | --- |
| C=CC/C=N\OC(=O)Cc1ccc(OC)cc1 | 0.0 |
| C=CC/C=N/OC(=O)Cc1ccc(OC)cc1 | 0.0 |